# Conformers (calculated, gas phase, atoms numbered as in the SMILES, hydrogens last, ±0.004 eV)

## C=CN[C@@H](C=C)c1ccc(N)cc1

conformer	shape	energy above the lowest (eV)
1	C1-C2-N3-C4 -18°; C2-N3-C4-C5 84°; N3-C4-C5-C6 5°; N3-C4-C7-C8 100°; C9-C10-N11-H24 -27°	0.000
2	C1-C2-N3-C4 15°; C2-N3-C4-C5 163°; N3-C4-C5-C6 -117°; N3-C4-C7-C8 154°; C9-C10-N11-H24 27°	0.014
3	C1-C2-N3-C4 -9°; C2-N3-C4-C5 170°; N3-C4-C5-C6 124°; N3-C4-C7-C8 148°; C9-C10-N11-H24 -27°	0.030
4	C1-C2-N3-C4 15°; C2-N3-C4-C5 155°; N3-C4-C5-C6 123°; N3-C4-C7-C8 149°; C9-C10-N11-H24 157°	0.030
5	C1-C2-N3-C4 -15°; C2-N3-C4-C5 80°; N3-C4-C5-C6 -132°; N3-C4-C7-C8 123°; C9-C10-N11-H24 -26°	0.050

## COc1ccc([C@@H]2COC(=O)[C@H]2B(O)O)cc1

conformer	shape	energy above the lowest (eV)
1	C1-O2-C3-C4 -179°; C5-C6-C7-C8 -125°; C10-C12-B13-O14 153°; C12-B13-O14-H27 179°; C12-B13-O15-H28 6°; hydrogen bond O15-H···O11 1.96 Å	0.000
2	C1-O2-C3-C4 180°; C5-C6-C7-C8 53°; C10-C12-B13-O14 151°; C12-B13-O14-H27 0°; C12-B13-O15-H28 4°; hydrogen bond O15-H···O11 2.04 Å	0.206
3	C1-O2-C3-C4 -180°; C5-C6-C7-C8 60°; C10-C12-B13-O14 -99°; C12-B13-O14-H27 176°; C12-B13-O15-H28 -177°	0.310
4	C1-O2-C3-C4 1°; C5-C6-C7-C8 56°; C10-C12-B13-O14 72°; C12-B13-O14-H27 -179°; C12-B13-O15-H28 178°	0.342

## O=C(c1ccncn1)[C@@]12CCCC[C@H]1CCO2

conformer	shape	energy above the lowest (eV)
1	O1-C2-C3-C4 -27°; O1-C2-C9-C10 -107°; C2 on C9 axial; O17 on C9 equatorial; C15 on C14 equatorial	0.000
2	O1-C2-C3-C4 85°; O1-C2-C9-C10 -70°; C2 on C9 axial; O17 on C9 equatorial; C15 on C14 equatorial	0.074
3	O1-C2-C3-C4 122°; O1-C2-C9-C10 -71°; C2 on C9 axial; O17 on C9 equatorial; C15 on C14 equatorial	0.082